Isomers (calculated, isolated molecules, 298.15 K, ±1.6 kJ/mol)

C5H8ClNO3

| isomer | ΔH relative to the lowest isomer listed (kJ/mol) |
| --- | --- |
| O=[N+]([O-])CC[C@H](Cl)[C@H]1CO1 | 489 |
| O=CC[C@H](CCCl)[N+](=O)[O-] | 398 |
| CC(=O)CC[C@H](Cl)[N+](=O)[O-] | 378 |
| CC(=O)NC[C@H](Cl)C(=O)O | 25 |
| NC(=O)CC[C@H](Cl)C(=O)O | 9 |
| CC(=O)N[C@H](Cl)CC(=O)O | 4 |
| NC(=O)[C@H](Cl)CCC(=O)O | 0 |
| NC(=O)[C@H](CCCl)C(=O)O | 0 |

C13H25ClF3N3O2

| isomer | ΔH relative to the lowest isomer listed (kJ/mol) |
| --- | --- |
| CCN1C[C@](Cl)(OCC(F)(F)F)[C@H](N)[C@@]1(CNC(C)C)OC | 17 |
| CCN1C[C@](Cl)(OCC(F)(F)F)[C@@H](N)[C@]1(CNC(C)C)OC | 1 |
| CCN1C[C@](Cl)(OCC(F)(F)F)[C@@H](N)[C@@]1(CNC(C)C)OC | 0 |
| CCN1C[C@](Cl)(OCC(F)(F)F)[C@H](N)[C@]1(CNC(C)C)OC | 0 |